Enthalpies of isomers (computed, isolated molecules, 298.15 K)

C11H15N (±0.5 kcal/mol)

| isomer | ΔH relative to the lowest isomer listed (kcal/mol) |
| --- | --- |
| CCC/C=C/c1ccc(N)cc1 | 0.0 |
| Cc1ccc(/C=C/CCN)cc1 | 4.1 |
| CC(C)C/C=C/c1ccncc1 | 4.9 |
| NC/C=C\CCc1ccccc1 | 8.7 |
| CN(C)C/C=C/c1ccccc1 | 17.0 |
| CC(C)(C)/C=C/C=C/C=C\C#N | 24.2 |
| CC(C)/C=C/C=C/C=C/CC#N | 28.0 |
| CC#C/C=C/C=C/C=C/N(C)C | 67.2 |

C17H17ClN2O2 (±0.3 kcal/mol)

| isomer | ΔH relative to the lowest isomer listed (kcal/mol) |
| --- | --- |
| O=C(N/C(Cl)=C\c1ccccc1)Nc1cccc(CCO)c1 | 0.0 |
| O=C(N/C(Cl)=C/c1ccccc1)Nc1cccc(CCO)c1 | 4.1 |

C9H9N3O4S2 (±0.8 kcal/mol)

| isomer | ΔH relative to the lowest isomer listed (kcal/mol) |
| --- | --- |
| CS(=O)(=O)c1cnnc2ccc(S(N)(=O)=O)cc12 | 0.0 |
| COc1c(Oc2csnn2)cccc1S(N)(=O)=O | 10.7 |

C8H10O3 (±0.2 kcal/mol)

| isomer | ΔH relative to the lowest isomer listed (kcal/mol) |
| --- | --- |
| CC(=O)/C=C\[C@@H](C=O)C(C)=O | 0.0 |
| CC(=O)/C=C/[C@@H](C=O)C(C)=O | 0.8 |

C12H13FO3 (±0.3 kcal/mol)

| isomer | ΔH relative to the lowest isomer listed (kcal/mol) |
| --- | --- |
| COc1ccc(C(=O)/C=C/[C@@H](O)CF)cc1 | 0.0 |
| COc1ccc(C(=O)/C=C\[C@@H](O)CF)cc1 | 0.4 |

C12H16S (±0.2 kcal/mol)

| isomer | ΔH relative to the lowest isomer listed (kcal/mol) |
| --- | --- |
| S[C@@H]1CC[C@H](Cc2ccccc2)C1 | 0.0 |
| S[C@@H]1CC[C@@H](Cc2ccccc2)C1 | 0.1 |